Computed isomers (isolated molecules, 298.15 K, machine-learned potential, ±0.9 kJ/mol):

**C5H8N2O3**

isomer: enthalpy above the lowest of these (kJ/mol)
- CCCC(=O)/N=C\[N+](=O)[O-]: 0.0
- CCCC(=O)/N=C/[N+](=O)[O-]: 7.5

**C9H19NO2**

- CN[C@]1(OC)CC[C@@H](CCO)C1: 0.0
- CN[C@]1(OC)CC[C@H](CCO)C1: 2.1

**C13H14Cl2FN3O4**

- COC(=O)COC(=O)[C@H]1C[C@](Cl)(Nc2cnccn2)[C@@](F)(Cl)C1: 0.0
- COC(=O)COC(=O)[C@@H]1C[C@](Cl)(Nc2cnccn2)[C@@](F)(Cl)C1: 0.7
- COC(=O)COC(=O)[C@H]1C[C@@](F)(Cl)[C@@](Cl)(Nc2cnccn2)C1: 2.1
- COC(=O)COC(=O)[C@H]1C[C@](F)(Cl)[C@](Cl)(Nc2cnccn2)C1: 4.3